Calculated positions (Å), relaxed molecules. Atoms in the order of the SMILES, hydrogens last

## CC(=O)CSCCC(=O)O

atom x y z
C1 3.04 -1.04 -0.27
C2 1.94 -0.02 -0.20
O3 1.79 0.82 -1.06
C4 0.99 -0.11 0.97
S5 -0.31 -1.30 0.57
C6 -1.07 -0.52 -0.87
C7 -1.52 0.92 -0.64
C8 -2.33 1.07 0.61
O9 -2.02 1.73 1.57
O10 -3.48 0.37 0.55
H11 3.54 -1.00 -1.23
H12 3.77 -0.84 0.53
H13 2.64 -2.04 -0.09
H14 1.48 -0.52 1.85
H15 0.56 0.86 1.20
H16 -1.93 -1.16 -1.09
H17 -0.39 -0.55 -1.72
H18 -0.66 1.58 -0.58
H19 -2.13 1.24 -1.49
H20 -3.92 0.49 1.40

Double bonds: C2=O3, C8=O9

Angles: C1–C2–O3 122°, C1–C2–C4 117°, O3–C2–C4 121°, C2–C4–S5 109°, C4–S5–C6 101°, S5–C6–C7 114°, C6–C7–C8 112°, C7–C8–O9 125°, C7–C8–O10 112°, O9–C8–O10 123°

## C=CC/C=C\C(=C)Br

atom x y z
C1 0.85 -1.92 -0.93
C2 0.47 -0.88 -1.66
C3 -0.55 0.15 -1.24
C4 -1.31 -0.20 0.00
C5 -1.12 0.30 1.22
C6 -0.08 1.26 1.59
C7 1.21 1.22 1.25
Br8 -0.70 2.67 2.71
H9 1.60 -2.62 -1.30
H10 0.44 -2.11 0.05
H11 0.91 -0.73 -2.64
H12 -0.04 1.11 -1.12
H13 -1.26 0.28 -2.06
H14 -2.11 -0.92 -0.12
H15 -1.79 0.01 2.02
H16 1.91 1.98 1.57
H17 1.57 0.39 0.65

Double bonds: C1=C2, C4=C5, C6=C7

Angles: C1–C2–C3 125°, C2–C3–C4 114°, C3–C4–C5 127°, C4–C5–C6 125°, C5–C6–C7 127°, C5–C6–Br8 114°, C7–C6–Br8 119°

C4=C5 Z: C3 and C6 on the same side